Computed bonds broken and formed (gas phase, 298.15 K, bond dissociation enthalpies in kcal/mol, ±0.5 kcal/mol)

OOC1CCCC(O)C1 + chloromethane, CCl -> COC1CCCC(OO)C1 + hydrogen chloride, Cl
Broken: O-H in OOC1CCCC(O)C1 105.1, C-Cl in chloromethane, CCl 83.6
Formed: O-C in COC1CCCC(OO)C1 82.9, H-Cl in hydrogen chloride, Cl 103.0
ΔH = 188.7 - 185.9 = 2.8 kcal/mol

CONC(N)=S + hydrogen fluoride, F -> NC(=S)NF + methanol, CO
Broken: N-O in CONC(N)=S 48.8, F-H in hydrogen fluoride, F 136.3
Formed: N-F in NC(=S)NF 60.3, O-H in methanol, CO 104.7
ΔH = 185.1 - 165.0 = 20.1 kcal/mol